A relaxed molecule: calculated positions (Å); atoms in the order of the SMILES, hydrogens last

C1: at (1.766, -1.135, 1.823)
N2: at (1.567, 0.022, 0.966)
C3: at (2.828, 0.540, 0.461)
C4: at (0.580, -0.104, -0.020)
Cl5: at (1.010, -1.404, -1.320)
C6: at (-0.796, -0.460, 0.511)
C7: at (-1.884, -0.308, -0.522)
O8: at (-1.901, 1.080, -0.912)
C9: at (-2.823, 1.403, -1.823)
F10: at (-2.680, 0.725, -2.966)
F11: at (-4.071, 1.164, -1.395)
F12: at (-2.718, 2.692, -2.087)
H13: at (2.149, -1.995, 1.262)
H14: at (2.485, -0.872, 2.595)
H15: at (0.837, -1.415, 2.310)
H16: at (3.452, 0.833, 1.302)
H17: at (3.363, -0.203, -0.140)
H18: at (2.639, 1.416, -0.155)
H19: at (0.547, 0.803, -0.614)
H20: at (-0.812, -1.489, 0.865)
H21: at (-1.003, 0.200, 1.355)
H22: at (-1.686, -0.922, -1.399)
H23: at (-2.852, -0.568, -0.098)

Bonds of each atom but hydrogen, with their lengths:
C1: N2 1.454, H13 1.096, H14 1.087, H15 1.086
N2: C1 1.454, C3 1.454, C4 1.401
C3: N2 1.454, H16 1.087, H17 1.095, H18 1.087
C4: N2 1.401, Cl5 1.888, C6 1.517, H19 1.085
Cl5: C4 1.888
C6: C4 1.517, C7 1.508, H20 1.088, H21 1.091
C7: C6 1.508, O8 1.442, H22 1.089, H23 1.088
O8: C7 1.442, C9 1.336
C9: O8 1.336, F10 1.337, F11 1.341, F12 1.320
F10: C9 1.337
F11: C9 1.341
F12: C9 1.320

C4 [C@@H]: H19, Cl5, C6 clockwise seen from N2

SMILES: CN(C)[C@@H](Cl)CCOC(F)(F)F